## Calculated geometry (isolated molecules, Å, at the energy minimum)

34
C9H14F3N3O5
O 0.945 1.583 1.341
N 1.772 -0.462 -1.337
H -3.237 -0.220 -1.510
C 2.458 -0.549 -0.061
O 0.684 0.445 3.738
C -0.378 0.068 3.276
C -1.380 1.470 -0.537
H -0.749 -0.552 -0.504
C 0.369 0.363 1.037
C -2.541 0.179 -2.252
N -1.921 1.436 -1.839
H 1.931 -0.744 2.029
H -2.311 -0.494 3.562
O -0.667 -0.003 1.966
C 1.513 -1.568 -2.088
F -0.912 2.726 -0.337
O 0.631 -1.656 -2.916
F 0.823 -1.964 0.872
H 1.325 1.558 -1.225
H 1.239 1.516 2.263
C 1.446 -0.737 1.053
H -2.560 2.215 -1.928
H -3.085 0.362 -3.174
H 3.006 0.378 0.108
H -1.390 -0.188 4.998
F -2.360 1.303 0.420
O 2.390 -2.568 -1.850
H 2.118 -3.281 -2.436
N -1.427 -0.354 4.011
H -1.775 -0.564 -2.467
H 3.155 -1.380 -0.068
H 0.367 0.638 -2.394
C 0.806 0.618 -1.405
C -0.286 0.423 -0.345

Structure: CNC(F)(F)[C@H]1CN(C(=O)O)C[C@H](F)[C@]1(O)OC(N)=O